Vibrations, calculated (isolated molecules, harmonic):

COC(=O)c1cc2ccc(S)cc2o1, C10H8O3S:

Harmonic vibrations (cm^-1): 54, 62, 94, 116, 132, 156, 186, 219, 271, 291, 316, 333, 394, 421, 431, 548, 601, 612, 618, 706, 755, 777, 792, 817, 848, 859, 866, 918, 942, 959, 966, 1023, 1090, 1124, 1152, 1186, 1208, 1228, 1254, 1271, 1325, 1352, 1380, 1459, 1480, 1497, 1508, 1509, 1611, 1632, 1662, 1778, 2720, 3067, 3150, 3186, 3186, 3206, 3211, 3272
Zero-point energy: 99.8 kcal/mol
Entropy at 298.15 K (vibrations below 60 cm^-1 counted as 60): 470.5 J/(mol K)
Rotational constants (GHz): 1.934, 0.271, 0.238

COC(=O)c1ccc2cc(C(=O)OC)oc2c1, C12H10O5:

Harmonic vibrations (cm^-1): 40, 53, 62, 78, 103, 145, 147, 156, 168, 197, 267, 277, 289, 328, 329, 377, 392, 436, 485, 552, 590, 609, 609, 690, 756, 774, 783, 790, 823, 846, 850, 873, 912, 934, 959, 990, 1009, 1024, 1112, 1124, 1143, 1186, 1186, 1204, 1219, 1228, 1241, 1268, 1331, 1340, 1357, 1393, 1458, 1479, 1480, 1496, 1497, 1507, 1508, 1522, 1613, 1634, 1668, 1778, 1781, 3067, 3069, 3149, 3152, 3181, 3187, 3200, 3219, 3237, 3272
Zero-point energy: 127.5 kcal/mol
Entropy at 298.15 K (vibrations below 60 cm^-1 counted as 60): 521.7 J/(mol K)
Rotational constants (GHz): 1.277, 0.200, 0.174

COC(=O)c1ccc2cc(C(C)=O)oc2c1, C12H10O4:

Harmonic vibrations (cm^-1): 44, 54, 70, 94, 113, 129, 158, 162, 185, 269, 278, 308, 318, 366, 381, 434, 485, 535, 538, 588, 592, 654, 664, 691, 757, 778, 814, 839, 842, 871, 910, 925, 957, 986, 991, 1010, 1046, 1086, 1114, 1143, 1186, 1199, 1220, 1232, 1257, 1313, 1336, 1339, 1388, 1400, 1456, 1471, 1479, 1480, 1496, 1508, 1521, 1602, 1629, 1665, 1750, 1779, 3052, 3066, 3123, 3149, 3173, 3181, 3201, 3218, 3235, 3271
Zero-point energy: 123.7 kcal/mol
Entropy at 298.15 K (vibrations below 60 cm^-1 counted as 60): 502.6 J/(mol K)
Rotational constants (GHz): 1.486, 0.242, 0.208

COC(=O)c1ccc2cc(CO)oc2c1, C11H10O4:

Harmonic vibrations (cm^-1): 46, 59, 67, 104, 126, 157, 175, 221, 258, 287, 307, 319, 339, 406, 428, 448, 514, 556, 592, 652, 692, 738, 757, 777, 816, 824, 853, 860, 910, 925, 969, 987, 991, 1011, 1061, 1112, 1141, 1158, 1186, 1200, 1209, 1226, 1251, 1303, 1335, 1344, 1374, 1388, 1419, 1465, 1479, 1496, 1502, 1509, 1522, 1623, 1652, 1666, 1776, 3030, 3066, 3132, 3148, 3180, 3199, 3218, 3233, 3262, 3835
Zero-point energy: 121.3 kcal/mol
Entropy at 298.15 K (vibrations below 60 cm^-1 counted as 60): 483.1 J/(mol K)
Rotational constants (GHz): 1.561, 0.284, 0.244

COC(=O)c1ccc2cc(Cl)oc2c1, C10H7ClO3:

Harmonic vibrations (cm^-1): 50, 67, 110, 123, 160, 187, 221, 278, 298, 332, 335, 426, 433, 459, 517, 590, 627, 630, 690, 752, 774, 808, 814, 841, 857, 910, 937, 960, 988, 1011, 1109, 1117, 1142, 1187, 1197, 1223, 1241, 1272, 1328, 1336, 1389, 1457, 1479, 1496, 1508, 1524, 1585, 1630, 1668, 1778, 3066, 3149, 3180, 3201, 3219, 3238, 3277
Zero-point energy: 94.6 kcal/mol
Entropy at 298.15 K (vibrations below 60 cm^-1 counted as 60): 453.7 J/(mol K)
Rotational constants (GHz): 1.803, 0.274, 0.238